**Conformers (calculated, isolated molecules, atoms numbered as in the SMILES, hydrogens last, machine-learned potential, ±0.4 kJ/mol)**

**O=C(CCC[C@@H]1CS[C@@H]2CCNC[C@H]12)c1nc(OC(F)(F)F)n[nH]1**

conformer: shape | relative energy (kJ/mol)
- 1: O1-C2-C3-C4 104°; C2-C3-C4-C5 177°; C3-C4-C5-C6 -60°; C4-C5-C6-C7 -55°; O1-C2-C15-N16 180°; S8 on C9 axial; C6 on C14 equatorial | 0.0
- 2: O1-C2-C3-C4 116°; C2-C3-C4-C5 -59°; C3-C4-C5-C6 81°; C4-C5-C6-C7 -179°; O1-C2-C15-N16 175°; S8 on C9 axial; C6 on C14 equatorial | 1.3
- 3: O1-C2-C3-C4 117°; C2-C3-C4-C5 -62°; C3-C4-C5-C6 77°; C4-C5-C6-C7 -179°; O1-C2-C15-N16 173°; S8 on C9 axial; C6 on C14 equatorial | 1.5
- 4: O1-C2-C3-C4 -107°; C2-C3-C4-C5 53°; C3-C4-C5-C6 57°; C4-C5-C6-C7 -179°; O1-C2-C15-N16 -178°; S8 on C9 axial; C6 on C14 equatorial | 2.3
- 5: O1-C2-C3-C4 106°; C2-C3-C4-C5 -54°; C3-C4-C5-C6 -57°; C4-C5-C6-C7 -60°; O1-C2-C15-N16 178°; S8 on C9 axial; C6 on C14 equatorial | 3.3

**O=C(CCC[C@@H]1CS[C@H]2CCNC[C@@H]12)c1nc(OC(F)(F)F)n[nH]1**

- 1: O1-C2-C3-C4 1°; C2-C3-C4-C5 -180°; C3-C4-C5-C6 -177°; C4-C5-C6-C7 -61°; O1-C2-C15-N16 -179° | 0.0
- 2: O1-C2-C3-C4 9°; C2-C3-C4-C5 71°; C3-C4-C5-C6 -174°; C4-C5-C6-C7 -62°; O1-C2-C15-N16 -180° | 0.7
- 3: O1-C2-C3-C4 110°; C2-C3-C4-C5 -60°; C3-C4-C5-C6 -178°; C4-C5-C6-C7 -62°; O1-C2-C15-N16 178° | 1.4
- 4: O1-C2-C3-C4 114°; C2-C3-C4-C5 -59°; C3-C4-C5-C6 -180°; C4-C5-C6-C7 -62°; O1-C2-C15-N16 179° | 1.5
- 5: O1-C2-C3-C4 105°; C2-C3-C4-C5 180°; C3-C4-C5-C6 -174°; C4-C5-C6-C7 70°; O1-C2-C15-N16 180° | 5.9

**O=C(CCC[C@@H]1CS[C@H]2CCNC[C@H]12)c1nc(OC(F)(F)F)n[nH]1**

- 1: O1-C2-C3-C4 123°; C2-C3-C4-C5 -52°; C3-C4-C5-C6 166°; C4-C5-C6-C7 -72°; O1-C2-C15-N16 177°; S8 on C9 equatorial; C6 on C14 equatorial | 0.0
- 2: O1-C2-C3-C4 108°; C2-C3-C4-C5 -49°; C3-C4-C5-C6 -61°; C4-C5-C6-C7 -75°; O1-C2-C15-N16 178°; S8 on C9 equatorial; C6 on C14 equatorial | 3.9
- 3: O1-C2-C3-C4 105°; C2-C3-C4-C5 172°; C3-C4-C5-C6 -162°; C4-C5-C6-C7 57°; O1-C2-C15-N16 178°; S8 on C9 equatorial; C6 on C14 equatorial | 8.4
- 4: O1-C2-C3-C4 120°; C2-C3-C4-C5 -56°; C3-C4-C5-C6 -179°; C4-C5-C6-C7 59°; O1-C2-C15-N16 176°; S8 on C9 equatorial; C6 on C14 equatorial | 9.1
- 5: O1-C2-C3-C4 2°; C2-C3-C4-C5 -177°; C3-C4-C5-C6 -166°; C4-C5-C6-C7 60°; O1-C2-C15-N16 179°; S8 on C9 equatorial; C6 on C14 equatorial | 11.8

**C=C[C@@H](C[C@H](C=C)c1ccc(N)cc1)C(C)=O**

- 1: C1-C2-C3-C4 123°; C2-C3-C4-C5 178°; C3-C4-C5-C6 179°; C4-C5-C6-C7 -131°; C4-C5-C8-C9 56° | 0.0
- 2: C1-C2-C3-C4 122°; C2-C3-C4-C5 177°; C3-C4-C5-C6 175°; C4-C5-C6-C7 112°; C4-C5-C8-C9 -120° | 1.6
- 3: C1-C2-C3-C4 -103°; C2-C3-C4-C5 -176°; C3-C4-C5-C6 176°; C4-C5-C6-C7 -1°; C4-C5-C8-C9 -109° | 3.9
- 4: C1-C2-C3-C4 126°; C2-C3-C4-C5 -160°; C3-C4-C5-C6 -56°; C4-C5-C6-C7 116°; C4-C5-C8-C9 60° | 5.2
- 5: C1-C2-C3-C4 125°; C2-C3-C4-C5 -66°; C3-C4-C5-C6 -65°; C4-C5-C6-C7 117°; C4-C5-C8-C9 47° | 7.1